## Isomers, calculated (gas phase, 298.15 K)

### C6H13O6P (±0.6 kcal/mol)

isomer: ΔH relative to the lowest isomer listed (kcal/mol)
CC(C)COC(=O)COP(=O)(O)O: 0.0
COP(=O)(OC)OCC(=O)CCO: 37.0

### C11H13N3O2 (±0.7 kcal/mol)

NC[C@@H]1C(=O)NC(=O)[C@H]1c1ccc(N)cc1: 0.0
COC(=O)c1ccc2nc(N(C)C)[nH]c2c1: 16.0
CC(=O)N[C@@H]1C(=O)N[C@@H]1c1ccc(N)cc1: 17.2
CC(=O)Oc1ccc2nc(N(C)C)[nH]c2c1: 18.7
CN(C)[C@@H]1C(=O)NC(=O)[C@H]1c1ccncc1: 21.8
CC(=O)Oc1nc2ccc(N(C)C)cc2[nH]1: 22.9
COC(=O)c1nc2ccc(N(C)C)cc2[nH]1: 25.2
c1noc(CCc2cc3c(o2)NCCC3)n1: 64.4
O=C[C@@H]1CCN[C@@]1(C=O)Cc1cccnn1: 68.3
CC(C)(C)c1nc2ccc([N+](=O)[O-])cc2[nH]1: 69.1
CC(C)(C)c1ccc2nc([N+](=O)[O-])[nH]c2c1: 79.9
ON[C@@H]1C[N@]1CNc1cccc2occc12: 103.2

### C6H11NO2 (±0.19 kcal/mol)

CO/C(C)=N/CC(C)=O: 0.0
CO/C(C)=N\CC(C)=O: 3.9